# Bonds broken and formed (computed, isolated molecules, 298.15 K, bond dissociation enthalpies in kcal/mol, ±0.5 kcal/mol)

O=[N+]([O-])CN=CCCl + OO -> O=[N+]([O-])CN=C(O)CCl + O
Broken: C-H in O=[N+]([O-])CN=CCCl 100.3, O-O in OO 50.1
Formed: C-O in O=[N+]([O-])CN=C(O)CCl 109.5, H-O in O 118.6
ΔH = 150.4 - 228.1 = -77.7 kcal/mol

CC(=O)Oc1cccc(Br)n1 + [H][H] -> CC=O + Oc1cccc(Br)n1
Broken: C-O in CC(=O)Oc1cccc(Br)n1 79.4, H-H in [H][H] 104.1
Formed: C-H in CC=O 89.1, O-H in Oc1cccc(Br)n1 96.3
ΔH = 183.5 - 185.4 = -1.9 kcal/mol

CC(CC1CO1)OC(=O)CC1CC1 + Cl -> O=C(Cl)CC1CC1 + CC(O)CC1CO1
Broken: C-O in CC(CC1CO1)OC(=O)CC1CC1 101.1, Cl-H in Cl 103.0
Formed: C-Cl in O=C(Cl)CC1CC1 84.7, O-H in CC(O)CC1CO1 107.8
ΔH = 204.1 - 192.5 = 11.6 kcal/mol